## Calculated proton affinities (isolated molecules, 298.15 K, ±2 kJ/mol)

### N#CCc1ccc(C=O)o1

ion formed: atom; proton affinity (kJ/mol)
N#CCc1ccc(C=[OH+])o1: O; 835.1
[NH+]#CCc1ccc(C=O)o1: N; 777.0

### O=C(O)C(=NO)c1snnc1O

O=C(O)C(=NO)c1sn[nH+]c1O: N; 898.6
O=C(O)C(=NO)c1s[nH+]nc1O: N; 860.5
O=C(O)C(=[NH+]O)c1snnc1O: N; 824.8
ON=C(C(O)=[OH+])c1snnc1O: O; 787.2
O=C([OH2+])C(=NO)c1snnc1O: O; 706.9

### NC12CCCCCC1(COc1cncnn1)C(F)NCN2

NC12CCCCCC1(COc1cncnn1)C(F)[NH2+]CN2: N; 970.8
[NH3+]C12CCCCCC1(COc1cncnn1)C(F)NCN2: N; 962.0
NC12CCCCCC1(COc1cncnn1)C(F)NC[NH2+]2: N; 960.0
NC12CCCCCC1(COc1cncn[nH+]1)C(F)NCN2: N; 946.8
NC12CCCCCC1(COc1cnc[nH+]n1)C(F)NCN2: N; 908.0
NC12CCCCCC1(COc1c[nH+]cnn1)C(F)NCN2: N; 868.1

### CC(=O)NCNC(=O)Cc1ccc(F)cc1

CC(=O)NCNC(=[OH+])Cc1ccc(F)cc1: O; 943.0
CC(=[OH+])NCNC(=O)Cc1ccc(F)cc1: O; 941.3

### CC(=O)C=C=CCF

CC(=[OH+])C=C=CCF: O; 846.8

### CC(C)C1Oc2[nH]ncc2S1

CC(C)C1Oc2[nH][nH+]cc2S1: N; 924.2
CC(C)C1Oc2[nH]ncc2[SH+]1: S; 829.9

### N#CC(=O)c1nc[nH]n1

N#CC(=O)c1n[nH]c[nH+]1: N; 838.5
N#CC(=O)c1nc[nH][nH+]1: N; 789.6
[NH+]#CC(=O)c1nc[nH]n1: N; 771.1
N#CC(=[OH+])c1nc[nH]n1: O; 769.9

### CCOC1CCCCN1

CCOC1CCCC[NH2+]1: N; 952.7

### CSCC(N)CC#N

CSCC([NH3+])CC#N: N; 899.2
C[SH+]CC(N)CC#N: S; 843.2
CSCC(N)CC#[NH+]: N; 816.7

### CC(=O)OCCCOC(C)=O

CC(=O)OCCCOC(C)=[OH+]: O; 857.8